## Computed reaction enthalpies from bond strengths (gas phase, 298.15 K, bond dissociation enthalpies in kJ/mol, ±2 kJ/mol)

CN(C)C1CC(c2ccccc2)CO1 + methane, C → CC1COC(N(C)C)C1 + benzene, c1ccccc1; broken C-C in CN(C)C1CC(c2ccccc2)CO1 422, C-H in methane, C 438; formed C-C in CC1COC(N(C)C)C1 368, C-H in benzene, c1ccccc1 471; ΔH 860 - 839 = 21 kJ/mol

CN(C)C1CCOC1 + ammonia, N → NC1CCOC1 + dimethylamine, CNC; broken C-N in CN(C)C1CCOC1 324, N-H in ammonia, N 449; formed C-N in NC1CCOC1 354, N-H in dimethylamine, CNC 393; ΔH 773 - 747 = 26 kJ/mol

CN(C)C1COC(C(N)=O)C1 + methane, C → CC1COC(C(N)=O)C1 + dimethylamine, CNC; broken C-N in CN(C)C1COC(C(N)=O)C1 328, C-H in methane, C 438; formed C-C in CC1COC(C(N)=O)C1 371, N-H in dimethylamine, CNC 393; ΔH 766 - 764 = 2 kJ/mol

CN(C)C1COC(CO)C1 + chloromethane, CCl → methane, C + CN(C)C1COC(C(O)Cl)C1; broken H-C in CN(C)C1COC(CO)C1 399, C-Cl in chloromethane, CCl 350; formed H-C in methane, C 438, C-Cl in CN(C)C1COC(C(O)Cl)C1 350; ΔH 749 - 788 = -39 kJ/mol

COC(=O)C1CC(C(=O)O)CO1 + chlorine, ClCl → O=C(O)Cl + COC(=O)C1CC(Cl)CO1; broken C-C in COC(=O)C1CC(C(=O)O)CO1 381, Cl-Cl in chlorine, ClCl 242; formed C-Cl in O=C(O)Cl 352, C-Cl in COC(=O)C1CC(Cl)CO1 345; ΔH 623 - 697 = -74 kJ/mol